## Conformers (calculated, gas phase, atoms numbered as in the SMILES, hydrogens last, ±0.1 kcal/mol)

### C[Si](C)(C)N(O)[C@@]12C[C@@H](S(=O)(=O)c3cnccn3)O[C@@H]1CCCN2

| conformer | shape | relative energy (kcal/mol) |
| --- | --- | --- |
| 1 | C1-Si2-N5-O6 165°; Si2-N5-O6-H34 -158°; Si2-N5-C7-C8 -72°; C8-C9-S10-O11 59°; C9-S10-C13-C14 130°; N5 on C7 axial; C8 on C7 equatorial; O19 on C20 axial; hydrogen bond O6-H···N24 2.20 Å | 0.00 |
| 2 | C1-Si2-N5-O6 58°; Si2-N5-O6-H34 -164°; Si2-N5-C7-C8 -67°; C8-C9-S10-O11 56°; C9-S10-C13-C14 134°; N5 on C7 axial; C8 on C7 equatorial; O19 on C20 axial; hydrogen bond O6-H···N24 2.12 Å | 0.01 |
| 3 | C1-Si2-N5-O6 176°; Si2-N5-O6-H34 -159°; Si2-N5-C7-C8 -69°; C8-C9-S10-O11 -174°; C9-S10-C13-C14 104°; N5 on C7 axial; C8 on C7 equatorial; O19 on C20 axial; hydrogen bond O6-H···N24 2.13 Å | 0.09 |
| 4 | C1-Si2-N5-O6 56°; Si2-N5-O6-H34 -163°; Si2-N5-C7-C8 -68°; C8-C9-S10-O11 54°; C9-S10-C13-C14 -102°; N5 on C7 axial; C8 on C7 equatorial; O19 on C20 axial; hydrogen bond O6-H···N24 2.13 Å | 1.08 |

### C[Si](C)(C)N(O)[C@@]12C[C@@H](S(=O)(=O)c3cnccn3)O[C@H]1CCCN2

| conformer | shape | relative energy (kcal/mol) |
| --- | --- | --- |
| 1 | C1-Si2-N5-O6 179°; Si2-N5-O6-H34 -110°; Si2-N5-C7-C8 86°; C8-C9-S10-O11 -35°; C9-S10-C13-C14 -129°; N5 on C7 axial; C8 on C7 equatorial; O19 on C20 equatorial; hydrogen bond O6-H···O12 1.94 Å | 0.00 |
| 2 | C1-Si2-N5-O6 59°; Si2-N5-O6-H34 -111°; Si2-N5-C7-C8 87°; C8-C9-S10-O11 -30°; C9-S10-C13-C14 133°; N5 on C7 axial; C8 on C7 equatorial; O19 on C20 equatorial; hydrogen bond O6-H···O12 1.97 Å | 1.35 |
| 3 | C1-Si2-N5-O6 -59°; Si2-N5-O6-H34 -111°; Si2-N5-C7-C8 86°; C8-C9-S10-O11 -33°; C9-S10-C13-C14 173°; N5 on C7 axial; C8 on C7 equatorial; O19 on C20 equatorial; hydrogen bond O6-H···O12 1.95 Å | 1.72 |
| 4 | C1-Si2-N5-O6 165°; Si2-N5-O6-H34 -107°; Si2-N5-C7-C8 87°; C8-C9-S10-O11 72°; C9-S10-C13-C14 131°; N5 on C7 axial; C8 on C7 equatorial; O19 on C20 equatorial; hydrogen bond O6-H···O11 1.95 Å | 3.88 |
| 5 | C1-Si2-N5-O6 -156°; Si2-N5-O6-H34 -132°; Si2-N5-C7-C8 -107°; C8-C9-S10-O11 -72°; C9-S10-C13-C14 -124°; N5 on C7 axial; C8 on C7 equatorial; O19 on C20 equatorial; hydrogen bond O6-H···N24 2.09 Å | 4.62 |

### C[Si](C)(C)N(O)[C@@]12C[C@H](S(=O)(=O)c3cnccn3)O[C@@H]1CCCN2

| conformer | shape | relative energy (kcal/mol) |
| --- | --- | --- |
| 1 | C1-Si2-N5-O6 40°; Si2-N5-O6-H34 -162°; Si2-N5-C7-C8 -74°; C8-C9-S10-O11 75°; C9-S10-C13-C14 121°; N5 on C7 axial; C8 on C7 equatorial; O19 on C20 axial; hydrogen bond O6-H···N24 2.12 Å; hydrogen bond N24-H···O12 2.07 Å | 0.00 |
| 2 | C1-Si2-N5-O6 157°; Si2-N5-O6-H34 -162°; Si2-N5-C7-C8 -74°; C8-C9-S10-O11 177°; C9-S10-C13-C14 -130°; N5 on C7 axial; C8 on C7 equatorial; O19 on C20 axial; hydrogen bond O6-H···N24 2.13 Å; hydrogen bond N24-H···O12 2.09 Å | 2.70 |
| 3 | C1-Si2-N5-O6 178°; Si2-N5-O6-H34 -154°; Si2-N5-C7-C8 -70°; C8-C9-S10-O11 -58°; C9-S10-C13-C14 126°; hydrogen bond O6-H···N24 2.18 Å | 3.48 |

### C[Si](C)(C)N(O)[C@@]12C[C@H](S(=O)(=O)c3cnccn3)O[C@H]1CCCN2

| conformer | shape | relative energy (kcal/mol) |
| --- | --- | --- |
| 1 | C1-Si2-N5-O6 -63°; Si2-N5-O6-H34 -158°; Si2-N5-C7-C8 -65°; C8-C9-S10-O11 -62°; C9-S10-C13-C14 127°; N5 on C7 axial; C8 on C7 equatorial; O19 on C20 equatorial; hydrogen bond O6-H···N24 2.11 Å | 0.00 |
| 2 | C1-Si2-N5-O6 64°; Si2-N5-O6-H34 -122°; Si2-N5-C7-C8 86°; C8-C9-S10-O11 71°; C9-S10-C13-C14 127°; N5 on C7 axial; C8 on C7 equatorial; O19 on C20 equatorial | 1.46 |
| 3 | C1-Si2-N5-O6 -159°; Si2-N5-O6-H34 132°; Si2-N5-C7-C8 79°; C8-C9-S10-O11 177°; C9-S10-C13-C14 -98°; N5 on C7 axial; C8 on C7 equatorial; O19 on C20 equatorial | 2.62 |
| 4 | C1-Si2-N5-O6 54°; Si2-N5-O6-H34 -158°; Si2-N5-C7-C8 -65°; C8-C9-S10-O11 -179°; C9-S10-C13-C14 111°; N5 on C7 axial; C8 on C7 equatorial; O19 on C20 equatorial; hydrogen bond O6-H···N24 2.11 Å | 3.77 |
| 5 | C1-Si2-N5-O6 -177°; Si2-N5-O6-H34 -123°; Si2-N5-C7-C8 86°; C8-C9-S10-O11 170°; C9-S10-C13-C14 -134°; N5 on C7 axial; C8 on C7 equatorial; O19 on C20 equatorial | 4.42 |

### CP(C)C/N=C/c1ccccc1

| conformer | shape | relative energy (kcal/mol) |
| --- | --- | --- |
| 1 | C1-P2-C4-N5 51°; P2-C4-N5-C6 -110°; N5-C6-C7-C8 -179° | 0.00 |
| 2 | C1-P2-C4-N5 170°; P2-C4-N5-C6 109°; N5-C6-C7-C8 2° | 1.31 |
| 3 | C1-P2-C4-N5 -74°; P2-C4-N5-C6 115°; N5-C6-C7-C8 2° | 1.34 |

### C#CC[C@@H](Cl)CC=C

| conformer | shape | relative energy (kcal/mol) |
| --- | --- | --- |
| 1 | C2-C3-C4-Cl5 175°; C3-C4-C6-C7 -58°; C4-C6-C7-C8 115° | 0.00 |
| 2 | C2-C3-C4-Cl5 173°; C3-C4-C6-C7 175°; C4-C6-C7-C8 -117° | 0.31 |
| 3 | C2-C3-C4-Cl5 173°; C3-C4-C6-C7 173°; C4-C6-C7-C8 120° | 0.65 |
| 4 | C2-C3-C4-Cl5 -66°; C3-C4-C6-C7 64°; C4-C6-C7-C8 -116° | 0.74 |
| 5 | C2-C3-C4-Cl5 -68°; C3-C4-C6-C7 173°; C4-C6-C7-C8 -117° | 1.21 |